# Deprotonation enthalpies of C=C(C=CC)c1ccc(N)cc1 (calculated, isolated molecules, 298.15 K, ±2 kJ/mol)

ion formed: atom, deprotonation enthalpy (kJ/mol)
C=C(C=CC)c1ccc([NH-])cc1: N, 1512.8